Tautomeric equilibria, computed (isolated molecules, 298.15 K, from a machine-learned potential, ±2 kJ/mol)

tautomer A             tautomer B             ΔH (A to B) (kJ/mol)  ΔG (A to B) (kJ/mol)  B at equilibrium (%)
C=COC(O)=Cc1ccc(C)cc1  C=COC(=O)Cc1ccc(C)cc1  -95                   -96                   >99